# Computed isomers (gas phase, 298.15 K)

## C7H19BClN3O2Si (±1 kJ/mol)

| isomer | ΔH relative to the lowest isomer listed (kJ/mol) |
| --- | --- |
| CN[C@]1(Cl)CNN[C@H]1B(O)O[Si](C)(C)C | 6.0 |
| CN[C@]1(Cl)CNN[C@@H]1B(O)O[Si](C)(C)C | 0.0 |

## C13H13FO (±1 kJ/mol)

| isomer | ΔH relative to the lowest isomer listed (kJ/mol) |
| --- | --- |
| C=C[C@H]1CC[C@@H](c2ccc(F)cc2)C1=O | 1.5 |
| C=C[C@H]1CC[C@H](c2ccc(F)cc2)C1=O | 0.0 |

## C14H23N3S (±1.2 kJ/mol)

| isomer | ΔH relative to the lowest isomer listed (kJ/mol) |
| --- | --- |
| C[C@H]1CN[C@H]2CC[C@@H](N(C#N)C3CCCC3)S[C@@H]12 | 17.4 |
| C[C@H]1CN[C@H]2CC[C@H](N(C#N)C3CCCC3)S[C@@H]12 | 4.6 |
| C[C@H]1CN[C@H]2CC[C@@H](N(C#N)C3CCCC3)S[C@H]12 | 0.9 |
| C[C@H]1CN[C@H]2CC[C@H](N(C#N)C3CCCC3)S[C@H]12 | 0.0 |

## C7H13O2P (±1.9 kJ/mol)

| isomer | ΔH relative to the lowest isomer listed (kJ/mol) |
| --- | --- |
| COC(=O)[C@H]1C[C@@H]1P(C)C | 39.3 |
| CCC(=O)/C=C(\O)P(C)C | 0.0 |

## C8H11NO (±0.8 kJ/mol)

| isomer | ΔH relative to the lowest isomer listed (kJ/mol) |
| --- | --- |
| C#C[C@H]1CC[C@H](/C=N\O)C1 | 3.7 |
| C#C[C@H]1CC[C@@H](/C=N\O)C1 | 3.6 |
| C#C[C@H]1CC[C@H](/C=N/O)C1 | 0.9 |
| C#C[C@H]1CC[C@@H](/C=N/O)C1 | 0.0 |

## C5H10N2O (±0.8 kJ/mol)

| isomer | ΔH relative to the lowest isomer listed (kJ/mol) |
| --- | --- |
| N[C@H]1C[C@@H]2NCO[C@@H]12 | 140.9 |
| N[C@H]1C[C@H]2NCO[C@H]12 | 130.5 |
| N[C@H]1C[C@H]2NCO[C@@H]12 | 1.8 |
| N[C@H]1C[C@@H]2NCO[C@H]12 | 0.0 |

## C13H27N2OP (±1.1 kJ/mol)

| isomer | ΔH relative to the lowest isomer listed (kJ/mol) |
| --- | --- |
| CCC(C)(C)[C@H]1C[C@H]([P@@](C)CNC(C)=O)CN1 | 2.9 |
| CCC(C)(C)[C@H]1C[C@@H]([P@@](C)CNC(C)=O)CN1 | 1.1 |
| CCC(C)(C)[C@H]1C[C@H]([P@](C)CNC(C)=O)CN1 | 0.4 |
| CCC(C)(C)[C@H]1C[C@@H]([P@](C)CNC(C)=O)CN1 | 0.0 |

## C5H11BF3N3O2S (±1 kJ/mol)

| isomer | ΔH relative to the lowest isomer listed (kJ/mol) |
| --- | --- |
| NN[C@]1(B(O)O)NC[C@@H](S)[C@H]1C(F)(F)F | 16.0 |
| NN[C@]1(B(O)O)NC[C@H](S)[C@@H]1C(F)(F)F | 10.7 |
| NN[C@]1(B(O)O)NC[C@@H](S)[C@@H]1C(F)(F)F | 1.7 |
| NN[C@]1(B(O)O)NC[C@H](S)[C@H]1C(F)(F)F | 0.0 |